Computed conformers of COC(=O)CNS(=O)(=O)CSC (gas phase, atoms numbered as in the SMILES, hydrogens last, machine-learned potential, ±0.004 eV):

{"conformer": "1", "shape": "C1-O2-C3-O4 1°; O2-C3-C5-N6 162°; C3-C5-N6-S7 -81°; C5-N6-S7-O8 11°; N6-S7-C10-S11 62°", "delta_e_ev": 0.000}
{"conformer": "2", "shape": "C1-O2-C3-O4 1°; O2-C3-C5-N6 -170°; C3-C5-N6-S7 -167°; C5-N6-S7-O8 -43°; N6-S7-C10-S11 56°", "delta_e_ev": 0.007}
{"conformer": "3", "shape": "C1-O2-C3-O4 -3°; O2-C3-C5-N6 -11°; C3-C5-N6-S7 -98°; C5-N6-S7-O8 -40°; N6-S7-C10-S11 -65°", "delta_e_ev": 0.012}
{"conformer": "4", "shape": "C1-O2-C3-O4 1°; O2-C3-C5-N6 -178°; C3-C5-N6-S7 -136°; C5-N6-S7-O8 145°; N6-S7-C10-S11 52°", "delta_e_ev": 0.043}
{"conformer": "5", "shape": "C1-O2-C3-O4 1°; O2-C3-C5-N6 173°; C3-C5-N6-S7 -75°; C5-N6-S7-O8 -133°; N6-S7-C10-S11 58°", "delta_e_ev": 0.054}